Tautomers (calculated, isolated molecules, 298.15 K, from a machine-learned potential, ±0.3 kcal/mol):

tautomer A	tautomer B	ΔH (A to B) (kcal/mol)	ΔG (A to B) (kcal/mol)	B at equilibrium (%)
NCCC(=O)CC1CC1	NCCC(O)=CC1CC1	7.3	7.9	<1
NCCC(=O)CC1CC1	NCC=C(O)CC1CC1	7.1	7.8	<1
CCCC=CC[N+](=O)[O-]	CCCC=CC=[N+]([O-])O	6.4	6.3	<1
C=C(C)C(CO)=NO	C=C(C)C(CO)N=O	18.8	18.5	<1
O=C(S)CC1CC1	OC(S)=CC1CC1	16.4	16.6	<1
O=C(S)CC1CC1	OC(=S)CC1CC1	4.0	4.4	<1
CC(=O)CCC[N+](=O)[O-]	CC(O)=CCC[N+](=O)[O-]	9.6	10.3	<1
CC(=O)CCC[N+](=O)[O-]	C=C(O)CCC=[N+]([O-])O	24.2	24.3	<1
CC(=O)CCC[N+](=O)[O-]	CC(O)=CCC=[N+]([O-])O	24.8	24.8	<1
CC(=O)CCC[N+](=O)[O-]	C=C(O)CCC[N+](=O)[O-]	13.4	13.3	<1
CC=C=CC(C)=O	C=C(O)C=C=CC	11.3	12.1	<1
CN=CCC(C)=O	CNC=CC(C)=O	-3.6	-3.8	>99
CN=CCC(C)=O	C=C(O)CC=NC	9.5	10.4	<1
CN=CCC(C)=O	C=C(O)C=CNC	10.4	11.5	<1
C=CCC(=O)Cl	C=CC=C(O)Cl	13.9	14.1	<1
OCc1nnn[nH]1	OCc1nn[nH]n1	-0.3	-0.1	52
O=[N+]([O-])C=CCOO	[O-][N+](O)=C=CCOO	38.8	37.9	<1
CC(N)(C#N)CC(=O)O	CC(N)(C#N)C=C(O)O	20.9	21.2	<1
S=C(CS)OCCl	S=CC(S)OCCl	13.3	13.2	<1
S=C(CS)OCCl	SC=C(S)OCCl	9.8	9.7	<1